**Enthalpies of homolysis of c1ccc(CCNCC2CC2)cc1, computed (gas phase, 298.15 K, from a machine-learned potential, ±2 kJ/mol)**

| bond | radicals formed | enthalpy of homolysis (kJ/mol) |
| --- | --- | --- |
| C-C | phenyl radical ([c]1ccccc1) + [CH2]CNCC1CC1 | 435 |
| C-C | benzyl radical ([CH2]c1ccccc1) + [CH2]NCC1CC1 | 297 |
| C-N | [CH2]Cc1ccccc1 + [NH]CC1CC1 | 353 |
| C-N | [NH]CCc1ccccc1 + [CH2]C1CC1 | 340 |
| C-C | [CH2]NCCc1ccccc1 + [CH]1CC1 | 382 |
| C-H | [c]1ccc(CCNCC2CC2)cc1 + hydrogen atom ([H]) | 472 |
| C-H | [c]1cccc(CCNCC2CC2)c1 + hydrogen atom ([H]) | 470 |
| C-H | [c]1ccccc1CCNCC1CC1 + hydrogen atom ([H]) | 470 |
| C-H | [CH](CNCC1CC1)c1ccccc1 + hydrogen atom ([H]) | 378 |
| C-H | [CH](Cc1ccccc1)NCC1CC1 + hydrogen atom ([H]) | 383 |
| N-H | c1ccc(CC[N]CC2CC2)cc1 + hydrogen atom ([H]) | 397 |
| C-H | [CH](NCCc1ccccc1)C1CC1 + hydrogen atom ([H]) | 382 |
| C-H | c1ccc(CCNC[C]2CC2)cc1 + hydrogen atom ([H]) | 449 |
| C-H | [CH]1CC1CNCCc1ccccc1 + hydrogen atom ([H]) | 455 |